**Vibrations of ON[C@@H]1CN[C@@H](NCc2cscn2)O[C@@H](C(F)(F)F)C[C@]1(O)Cl, C11H16ClF3N4O3S, calculated (isolated molecules, harmonic)**

Harmonic vibrations (cm^-1): 19, 31, 33, 44, 51, 60, 94, 104, 112, 141, 164, 178, 195, 198, 241, 243, 274, 292, 305, 313, 316, 326, 346, 361, 374, 405, 442, 482, 496, 506, 536, 536, 555, 584, 588, 609, 630, 646, 669, 679, 701, 736, 745, 764, 808, 833, 851, 867, 892, 894, 912, 930, 950, 979, 1007, 1018, 1042, 1065, 1095, 1102, 1138, 1144, 1147, 1161, 1172, 1176, 1187, 1200, 1205, 1211, 1263, 1268, 1271, 1291, 1304, 1323, 1333, 1345, 1362, 1369, 1375, 1393, 1399, 1412, 1432, 1443, 1457, 1460, 1473, 1481, 1496, 1500, 1509, 1517, 1576, 2945, 3012, 3019, 3056, 3074, 3083, 3086, 3108, 3130, 3232, 3259, 3473, 3522, 3573, 3663, 3832
Zero-point energy: 8.073 eV
Entropy at 298.15 K (vibrations below 60 cm^-1 counted as 60): 652.5 J/(mol K)
Rotational constants (GHz): 0.358, 0.108, 0.090